**Geometry and vibrations of C=CCC/C(CO)=N/C, C7H13NO, computed (isolated molecules, Å, at the energy minimum)**

Harmonic vibrations (cm^-1): 38, 98, 114, 121, 134, 188, 248, 272, 320, 363, 393, 439, 462, 578, 612, 663, 816, 852, 913, 942, 952, 987, 1022, 1037, 1042, 1075, 1114, 1126, 1166, 1196, 1234, 1247, 1275, 1321, 1348, 1374, 1398, 1423, 1441, 1457, 1481, 1484, 1494, 1504, 1521, 1686, 1714, 3030, 3034, 3034, 3039, 3088, 3089, 3107, 3116, 3122, 3134, 3142, 3233, 3779
Zero-point energy: 121.0 kcal/mol
Entropy at 298.15 K (vibrations below 60 cm^-1 counted as 60): 419.6 J/(mol K)
Rotational constants (GHz): 2.185, 1.196, 0.971

22
C7H13NO
C 0.4287 -2.3203 1.2268
C 0.6949 -2.0381 -0.0502
C 1.6473 -0.9752 -0.5010
C 0.9906 0.1232 -1.3517
C -0.0589 0.8772 -0.5747
C -1.4704 0.3075 -0.5593
O -1.9256 -0.0200 0.7415
N 0.3119 1.9202 0.0539
C -0.6502 2.6703 0.8427
H -0.2557 -3.1108 1.5003
H 0.9117 -1.7762 2.0286
H 0.1986 -2.6098 -0.8289
H 2.1142 -0.5093 0.3679
H 2.4403 -1.4384 -1.0929
H 1.7564 0.8305 -1.6628
H 0.5492 -0.3218 -2.2471
H -1.5201 -0.5625 -1.2182
H -2.1680 1.0496 -0.9482
H -1.3518 -0.7217 1.0649
H -0.5447 2.3863 1.8891
H -0.4063 3.7269 0.7582
H -1.6919 2.5125 0.5612